Deprotonation enthalpies, computed (gas phase, 298.15 K, ±1.8 kJ/mol)

C#CCC=CCl:

ion formed,atom,deprotonation enthalpy (kJ/mol)
[C-]#CCC=CCl,C,1561.9

C#CCC=CN:

ion formed,atom,deprotonation enthalpy (kJ/mol)
C#CCC=C[NH-],N,1552.1
[C-]#CCC=CN,C,1570.0

C#CCC=CN(C)C:

ion formed,atom,deprotonation enthalpy (kJ/mol)
[C-]#CCC=CN(C)C,C,1588.7